Deprotonation enthalpy by substituent, computed (isolated molecules, 298.15 K, from a machine-learned potential, ±0.5 kcal/mol)

substituent: molecule; product; deprotonation enthalpy (kcal/mol)
chloromethyl: CS(=O)(=O)CC(O)CCl; CS(=O)(=O)[CH-]C(O)CCl; 356.5
H: CS(=O)(=O)CCO; CS(=O)(=O)[CH-]CO; 360.3
cyano: CS(=O)(=O)CC(O)C#N; CS(=O)(=O)[CH-]C(O)C#N; 346.8
4-fluorophenyl: CS(=O)(=O)CC(O)c1ccc(F)cc1; CS(=O)(=O)[CH-]C(O)c1ccc(F)cc1; 355.0
cyanomethyl: CS(=O)(=O)CC(O)CC#N; CS(=O)(=O)[CH-]C(O)CC#N; 352.4
methoxymethyl: COCC(O)CS(C)(=O)=O; COCC(O)[CH-]S(C)(=O)=O; 361.8
benzyl: CS(=O)(=O)CC(O)Cc1ccccc1; CS(=O)(=O)[CH-]C(O)Cc1ccccc1; 359.9
vinyl: C=CC(O)CS(C)(=O)=O; C=CC(O)[CH-]S(C)(=O)=O; 358.3
trimethylsilyl: C[Si](C)(C)C(O)CS(C)(=O)=O; C[Si](C)(C)C(O)[CH-]S(C)(=O)=O; 357.9
trifluoromethyl: CS(=O)(=O)CC(O)C(F)(F)F; CS(=O)(=O)[CH-]C(O)C(F)(F)F; 349.9